**Calculated reaction thermochemistry (gas phase, 298.15 K, ±0.04 eV)**

| reaction | type | reaction enthalpy (eV) | Gibbs energy of reaction (eV) |
| --- | --- | --- | --- |
| O=CC1CCN(Cc2ccccc2)C(=O)C1 + NO (hydroxylamine) ⇌ O=C1CC(C=NO)CCN1Cc1ccccc1 + O (water) | oxime formation | -0.569 | -0.497 |
| O=CC1CCN(Cc2ccccc2)C(=O)C1 + O (water) ⇌ O=C1CC(C(O)O)CCN1Cc1ccccc1 | hydration of the carbonyl group | -0.348 | 0.161 |